## Geometry, computed (isolated molecules, Å, at the energy minimum)

15
C5H8O2
H 0.7691 -1.8083 -1.5742
H 2.0659 -0.5142 -1.3366
C 0.7431 1.0574 0.3488
H -0.8486 -2.5857 -0.1655
H 1.7428 1.3912 0.0997
O 0.3411 2.9283 1.7899
H 1.2344 3.1572 1.5210
H -1.0188 1.4651 1.4547
H -1.5079 -1.6679 -1.5406
C 0.3030 -0.1863 -0.2699
O -0.9559 -0.5352 0.1025
C -1.4639 -1.7318 -0.4525
C 1.0802 -0.8878 -1.1110
H -2.4646 -1.8497 -0.0511
C -0.0199 1.7678 1.1849
SMILES: C=C(/C=C/O)OC

29
C14H11NO3
H 0.6955 -3.7275 0.0395
C -2.5487 -1.0351 2.4534
C 0.6159 0.9312 0.0012
C -0.5316 0.9420 -0.7903
H -0.9739 0.2390 1.9235
C 1.3866 -2.6244 -1.6374
O 0.9947 -1.6809 -2.2739
C 0.5206 -1.6233 0.4607
C -1.1285 4.5963 -1.1108
H -1.9841 2.1705 -1.7901
H 2.0984 -3.4780 -3.1350
C -0.6444 -1.7706 1.1171
H -3.0892 -0.2811 3.0053
C -1.1029 2.1486 -1.1662
C 0.6205 3.3406 0.0569
O 2.0311 -3.6660 -2.1903
C 1.2271 -2.7955 -0.1491
H 1.0538 4.2761 0.3784
H -0.9579 0.0094 -1.1290
C -1.3846 -0.7588 1.8523
H 2.0976 2.1000 1.0061
O 2.4885 -0.3610 0.6030
C -0.5317 3.3468 -0.7342
C 1.2915 -0.3440 0.3807
N -1.6109 5.6053 -1.4113
H -2.9811 -2.0258 2.4045
H -1.0751 -2.7672 1.1470
C 1.1957 2.1322 0.4122
H 2.2270 -2.8986 0.2758
SMILES: C=C/C=C(/CC(=O)O)C(=O)c1ccc(C#N)cc1